Computed conformers (isolated molecules, atoms numbered as in the SMILES, hydrogens last, ±0.1 kcal/mol):

CS(=O)(=O)c1cccc(O[C@@H]2CCC[C@@H](/C=C\[C@@H]3CCOC3)C2)c1:

conformer: shape, relative energy (kcal/mol)
1: C1-S2-C5-C6 -89°; C8-C9-O10-C11 -175°; C9-O10-C11-C12 -159°; C14-C15-C16-C17 -153°; C16-C17-C18-C19 -95°; O10 on C11 equatorial; C16 on C15 axial, 0.00
2: C1-S2-C5-C6 88°; C8-C9-O10-C11 5°; C9-O10-C11-C12 -163°; C14-C15-C16-C17 -115°; C16-C17-C18-C19 -119°; O10 on C11 equatorial; C16 on C15 axial, 3.45
3: C1-S2-C5-C6 -89°; C8-C9-O10-C11 1°; C9-O10-C11-C12 -159°; C14-C15-C16-C17 -108°; C16-C17-C18-C19 -112°; O10 on C11 equatorial; C16 on C15 axial, 3.57
4: C1-S2-C5-C6 96°; C8-C9-O10-C11 50°; C9-O10-C11-C12 -132°; C14-C15-C16-C17 -83°; C16-C17-C18-C19 -124°; O10 on C11 equatorial; C16 on C15 axial, 4.84
5: C1-S2-C5-C6 86°; C8-C9-O10-C11 1°; C9-O10-C11-C12 -79°; C14-C15-C16-C17 -129°; C16-C17-C18-C19 -124°, 7.27

CS(=O)(=O)c1cccc(O[C@@H]2CCC[C@@H](/C=C\[C@H]3CCOC3)C2)c1:

1: C1-S2-C5-C6 92°; C8-C9-O10-C11 38°; C9-O10-C11-C12 176°; C14-C15-C16-C17 -153°; C16-C17-C18-C19 119°; O10 on C11 axial; C16 on C15 equatorial, 0.00
2: C1-S2-C5-C6 88°; C8-C9-O10-C11 8°; C9-O10-C11-C12 -163°; C14-C15-C16-C17 -159°; C16-C17-C18-C19 128°; O10 on C11 equatorial; C16 on C15 axial, 3.88
3: C1-S2-C5-C6 -87°; C8-C9-O10-C11 5°; C9-O10-C11-C12 -163°; C14-C15-C16-C17 -159°; C16-C17-C18-C19 126°; O10 on C11 equatorial; C16 on C15 axial, 4.04
4: C1-S2-C5-C6 97°; C8-C9-O10-C11 -4°; C9-O10-C11-C12 -76°; C14-C15-C16-C17 -113°; C16-C17-C18-C19 -89°; O10 on C11 axial; C16 on C15 equatorial, 4.29

CS(=O)(=O)c1cccc(Oc2cccc(Cc3nccnn3)c2)n1:

1: C1-S2-C5-C6 -146°; C8-C9-O10-C11 174°; C9-O10-C11-C12 -108°; C14-C15-C16-C17 113°; C15-C16-C17-N18 85°, 0.00
2: C1-S2-C5-C6 147°; C8-C9-O10-C11 180°; C9-O10-C11-C12 109°; C14-C15-C16-C17 -133°; C15-C16-C17-N18 74°, 0.70
3: C1-S2-C5-C6 131°; C8-C9-O10-C11 -175°; C9-O10-C11-C12 -112°; C14-C15-C16-C17 80°; C15-C16-C17-N18 -86°, 2.25
4: C1-S2-C5-C6 143°; C8-C9-O10-C11 180°; C9-O10-C11-C12 129°; C14-C15-C16-C17 -66°; C15-C16-C17-N18 -65°, 3.51
5: C1-S2-C5-C6 133°; C8-C9-O10-C11 175°; C9-O10-C11-C12 110°; C14-C15-C16-C17 101°; C15-C16-C17-N18 -84°, 4.06

CS(=O)(=O)c1cccc(Oc2nncnc2S(N)(=O)=O)c1:

1: C1-S2-C5-C6 93°; C8-C9-O10-C11 -120°; C9-O10-C11-N12 5°; N15-C16-S17-N18 0°; C16-S17-N18-H29 66°, 0.00
2: C1-S2-C5-C6 92°; C8-C9-O10-C11 80°; C9-O10-C11-N12 1°; N15-C16-S17-N18 1°; C16-S17-N18-H29 -66°, 0.45
3: C1-S2-C5-C6 -90°; C8-C9-O10-C11 114°; C9-O10-C11-N12 -2°; N15-C16-S17-N18 125°; C16-S17-N18-H29 -121°, 1.03
4: C1-S2-C5-C6 91°; C8-C9-O10-C11 -88°; C9-O10-C11-N12 -1°; N15-C16-S17-N18 126°; C16-S17-N18-H29 104°, 1.77

CS(=O)(=O)c1cccc(Oc2nnon2)c1:

1: C1-S2-C5-C6 92°; C8-C9-O10-C11 -124°; C9-O10-C11-N12 -177°, 0.00
2: C1-S2-C5-C6 -90°; C8-C9-O10-C11 72°; C9-O10-C11-N12 -176°, 0.41
3: C1-S2-C5-C6 90°; C8-C9-O10-C11 63°; C9-O10-C11-N12 -178°, 0.54
4: C1-S2-C5-C6 93°; C8-C9-O10-C11 -140°; C9-O10-C11-N12 34°, 0.71
5: C1-S2-C5-C6 -88°; C8-C9-O10-C11 44°; C9-O10-C11-N12 39°, 1.14

CS(=O)(=O)c1cccc(S(C)(=O)=O)c1Cl:

1: C1-S2-C5-C6 114°; C8-C9-S10-C11 114°, 0.00
2: C1-S2-C5-C6 114°; C8-C9-S10-C11 -114°, 0.85